## Geometry (calculated, isolated molecules, Å, at the energy minimum)

20
C5H9NO4S
N -0.573 -0.006 -0.152
C 0.903 -3.130 -0.768
H 0.428 -1.225 1.190
C 1.018 -1.636 -0.906
H -1.109 0.160 1.920
H -0.136 4.045 -0.201
O 1.523 -3.764 -1.780
C 0.248 -0.924 0.156
H -1.735 3.284 -0.442
H -0.257 2.497 -1.093
C -1.210 0.665 0.953
O 0.341 -3.707 0.125
H 2.078 -1.380 -0.831
O -1.200 2.915 2.253
H 1.411 -4.710 -1.620
O 0.965 2.030 1.409
C -0.674 3.105 -0.295
H -2.261 0.852 0.741
S -0.439 2.258 1.233
H 0.679 -1.329 -1.893

Structure: CS(=O)(=O)C/N=C/CC(=O)O